Computed geometry (isolated molecules, Å, at the energy minimum)

27
C10H11N5O
N 0.8887 2.2973 2.2385
N -0.4226 -1.8261 -2.8776
H -0.4741 -1.2511 3.9151
H -1.1269 -2.3784 -2.4181
H 0.1520 0.8957 3.5144
C -1.3196 -1.0743 3.2502
C -0.0833 0.2304 1.4384
O 1.1575 2.9543 3.4405
H 1.0049 0.2811 -3.7681
H -1.8790 -0.2239 3.6379
C 0.0397 -0.7537 -2.1645
N -0.5356 -1.7808 -4.2734
C -0.8723 -0.8470 1.8341
H 1.4229 2.1497 0.0690
N -1.0148 -1.7227 -0.2918
H 0.3818 -1.9086 -4.6802
H 1.8574 2.0890 -2.3419
C 1.2697 1.3036 -1.8862
C 0.2588 0.3259 0.0635
H 1.5561 3.7771 3.1481
C 0.3338 1.1689 2.4801
C 1.0360 1.3482 -0.5347
N -1.3287 -1.7881 0.9705
H -0.8802 -0.8708 -4.5639
H -1.9598 -1.9507 3.2655
C -0.2421 -0.7175 -0.7534
C 0.7798 0.2725 -2.7121
SMILES: Cc1nnc2c(NN)cccc2c1/C=N/O

18
C8H6N4
H -1.3046 2.1852 -1.1531
N -3.3573 -0.1042 1.5046
H 4.6852 1.2490 -0.8317
C -1.0194 1.2742 -0.6484
C 1.8873 -1.1764 -0.4080
C -1.8812 0.6127 0.2484
N -3.1279 0.8954 0.6719
H 2.0947 -1.8538 0.4180
C -1.4430 -0.5717 0.8790
N -0.2379 -1.1566 0.6988
C 0.2014 0.6852 -0.8290
C 2.9857 -0.2284 -0.5773
C 3.8856 0.5603 -0.7174
H 0.9367 1.1263 -1.4861
N -2.4228 -1.0161 1.6909
H 1.8038 -1.7884 -1.3095
H -4.2346 -0.1688 1.9919
C 0.5482 -0.5238 -0.1428
SMILES: C#CCc1ccc2n[nH]nc2n1

20
C9H8FNO
C 2.6986 0.7443 0.3338
H -2.8133 -1.7301 -0.6553
C 1.3407 0.3745 0.5454
C 0.4937 0.3181 1.6583
C 0.8543 -0.0052 -0.7261
C -2.7260 -0.8931 0.0350
H -0.8289 -0.7188 -1.8870
C 3.0074 0.5951 -0.9832
N 1.8766 0.1323 -1.6300
H -3.3401 0.9486 -0.0422
H 0.8521 0.5998 2.6379
H 3.9285 0.7802 -1.5042
O -3.5229 0.1436 -0.5314
H -3.1339 -1.2060 0.9997
C -0.4577 -0.4366 -0.9101
H -1.4777 -0.1703 2.3170
C -1.2880 -0.4881 0.1990
H 1.8108 -0.0461 -2.6128
F 3.5322 1.1692 1.2859
C -0.8063 -0.1115 1.4701
SMILES: OCc1ccc2c(F)c[nH]c2c1